## Calculated bond lengths and angles (isolated molecules, atoms numbered as in the SMILES, hydrogens last)

### OCC[C@H]1O[C@@H]1c1ccncc1

| bond | length (Å) |
| --- | --- |
| O1-C2 | 1.413 |
| C2-C3 | 1.523 |
| C3-C4 | 1.501 |
| C4-O5 | 1.441 |
| O5-C6 | 1.431 |
| C6-C7 | 1.482 |
| C7:C8 | 1.391 |
| C8:C9 | 1.389 |
| C9:N10 | 1.336 |
| N10:C11 | 1.335 |
| C11:C12 | 1.389 |
| C6-C4 | 1.468 |
| C12:C7 | 1.391 |

| angle | value (degrees) |
| --- | --- |
| O1-C2-C3 | 112.1 |
| C2-C3-C4 | 111.4 |
| C3-C4-O5 | 116.0 |
| C3-C4-C6 | 122.9 |
| O5-C4-C6 | 58.9 |
| C4-O5-C6 | 61.5 |
| O5-C6-C7 | 116.5 |
| O5-C6-C4 | 59.6 |
| C7-C6-C4 | 121.4 |
| C6-C7-C8 | 121.6 |
| C6-C7-C12 | 120.5 |
| C8-C7-C12 | 118.0 |
| C7-C8-C9 | 118.6 |
| C8-C9-N10 | 124.0 |

### S[C@H]1O[C@H]1c1ccccc1

| bond | length (Å) |
| --- | --- |
| S1-C2 | 1.774 |
| C2-O3 | 1.423 |
| O3-C4 | 1.432 |
| C4-C5 | 1.484 |
| C5:C6 | 1.395 |
| C6:C7 | 1.389 |
| C7:C8 | 1.392 |
| C8:C9 | 1.390 |
| C9:C10 | 1.392 |
| C4-C2 | 1.472 |
| C10:C5 | 1.393 |

| angle | value (degrees) |
| --- | --- |
| S1-C2-O3 | 120.4 |
| S1-C2-C4 | 125.3 |
| O3-C2-C4 | 59.3 |
| C2-O3-C4 | 62.0 |
| O3-C4-C5 | 117.6 |
| O3-C4-C2 | 58.7 |
| C5-C4-C2 | 122.9 |
| C4-C5-C6 | 119.0 |
| C4-C5-C10 | 121.4 |
| C6-C5-C10 | 119.6 |
| C5-C6-C7 | 120.3 |
| C6-C7-C8 | 120.0 |
| C7-C8-C9 | 119.8 |
| C8-C9-C10 | 120.3 |

### S[C@H]1O[C@@H]1c1ccccc1

| bond | length (Å) |
| --- | --- |
| S1-C2 | 1.778 |
| C2-O3 | 1.418 |
| O3-C4 | 1.440 |
| C4-C5 | 1.482 |
| C5:C6 | 1.394 |
| C6:C7 | 1.389 |
| C7:C8 | 1.392 |
| C8:C9 | 1.390 |
| C9:C10 | 1.390 |
| C4-C2 | 1.466 |
| C10:C5 | 1.393 |

| angle | value (degrees) |
| --- | --- |
| S1-C2-O3 | 119.2 |
| S1-C2-C4 | 124.5 |
| O3-C2-C4 | 59.9 |
| C2-O3-C4 | 61.7 |
| O3-C4-C5 | 117.3 |
| O3-C4-C2 | 58.4 |
| C5-C4-C2 | 122.2 |
| C4-C5-C6 | 120.9 |
| C4-C5-C10 | 119.5 |
| C6-C5-C10 | 119.6 |
| C5-C6-C7 | 120.0 |
| C6-C7-C8 | 120.2 |
| C7-C8-C9 | 119.8 |
| C8-C9-C10 | 120.0 |

### [SiH3][C@H]1O[C@H]1C1CCC1

| bond | length (Å) |
| --- | --- |
| Si1-C2 | 1.869 |
| C2-O3 | 1.453 |
| O3-C4 | 1.424 |
| C4-C5 | 1.491 |
| C5-C6 | 1.547 |
| C6-C7 | 1.544 |
| C7-C8 | 1.545 |
| C4-C2 | 1.474 |
| C8-C5 | 1.547 |

| angle | value (degrees) |
| --- | --- |
| Si1-C2-O3 | 116.8 |
| Si1-C2-C4 | 125.7 |
| O3-C2-C4 | 58.2 |
| C2-O3-C4 | 61.6 |
| O3-C4-C5 | 117.9 |
| O3-C4-C2 | 60.2 |
| C5-C4-C2 | 124.2 |
| C4-C5-C6 | 118.2 |
| C4-C5-C8 | 117.5 |
| C6-C5-C8 | 88.0 |
| C5-C6-C7 | 88.3 |
| C6-C7-C8 | 88.2 |
| C7-C8-C5 | 88.3 |